Geometry and vibrations of C=C(C)[C@@H](Cl)CCN(C)C, C8H16ClN (computed, gas phase, Å, at the energy minimum):

Frequencies (harmonic, cm-1): 35, 45, 59, 92, 172, 184, 194, 234, 256, 262, 323, 352, 402, 430, 438, 483, 517, 574, 664, 738, 808, 842, 903, 926, 967, 1001, 1037, 1060, 1068, 1073, 1090, 1110, 1126, 1177, 1186, 1256, 1273, 1307, 1315, 1325, 1336, 1393, 1415, 1419, 1442, 1457, 1469, 1479, 1490, 1496, 1500, 1504, 1508, 1512, 1518, 1700, 2926, 2935, 2942, 3038, 3043, 3078, 3082, 3084, 3096, 3104, 3124, 3126, 3128, 3134, 3143, 3233
Zero-point energy: 144.6 kcal/mol
Entropy at 298.15 K (vibrations below 60 cm^-1 counted as 60): 461.0 J/(mol K)
Rotational constants (GHz): 1.680, 0.639, 0.549

26
C=C(C)[C@@H](Cl)CCN(C)C C8H16ClN
C -2.127 0.561 1.293
H -2.701 1.480 1.394
Cl 1.131 -0.233 -2.378
H -1.259 -1.229 -1.370
H 0.724 -1.858 -0.072
H 0.421 1.118 -0.610
H 2.957 -1.465 0.696
C 1.006 0.203 -0.622
C -1.214 -0.982 -0.310
H 4.304 -0.378 0.351
N -1.935 0.267 -0.115
C 2.380 0.453 -0.077
H 3.682 1.887 0.755
H 2.007 2.501 0.263
H 3.440 -1.180 -0.970
H -3.864 -0.593 -0.393
H 0.329 -0.691 1.177
H -3.067 0.035 -1.852
H -2.667 -0.244 1.817
C 0.246 -0.894 0.107
C 2.707 1.679 0.337
C 3.326 -0.706 0.005
H -1.169 0.710 1.788
C -3.220 0.209 -0.789
H -3.740 1.157 -0.664
H -1.697 -1.807 0.240